Calculated conformers (gas phase, atoms numbered as in the SMILES, hydrogens last, ±0.004 eV)

**C[C@@H](O)n1nc(C(F)(F)F)nc1/N=N/[C@]12CC[C@H]1CCNC2**

conformer	shape	energy above the lowest (eV)
1	C1-C2-O3-H27 61°; C1-C2-N4-N5 109°; N5-C6-C7-F8 119°; N11-C12-N13-N14 166°; N13-N14-C15-C16 -156°; N14 on C15 axial; C16 on C15 axial; C17 on C18 axial; hydrogen bond O3-H···N14 1.93 Å	0.000
2	C1-C2-O3-H27 61°; C1-C2-N4-N5 99°; N5-C6-C7-F8 3°; N11-C12-N13-N14 -1°; N13-N14-C15-C16 137°; hydrogen bond O3-H···N13 2.16 Å	0.008
3	C1-C2-O3-H27 57°; C1-C2-N4-N5 -59°; N5-C6-C7-F8 -2°; N11-C12-N13-N14 -4°; N13-N14-C15-C16 -9°; N14 on C15 axial; C16 on C15 axial; C17 on C18 axial	0.008
4	C1-C2-O3-H27 -167°; C1-C2-N4-N5 117°; N5-C6-C7-F8 119°; N11-C12-N13-N14 32°; N13-N14-C15-C16 140°	0.026
5	C1-C2-O3-H27 -168°; C1-C2-N4-N5 128°; N5-C6-C7-F8 12°; N11-C12-N13-N14 10°; N13-N14-C15-C16 -10°; N14 on C15 axial; C16 on C15 axial; C17 on C18 axial	0.080

**C[C@@H](C1CCNCC1)[C@@H]1COCN[C@@H]2CCCCC[C@@H]12**

conformer	shape	energy above the lowest (eV)
1	C1-C2-C3-C4 -166°; C1-C2-C9-C10 79°; C2 on C3 equatorial	0.000
2	C1-C2-C3-C4 73°; C1-C2-C9-C10 105°; C2 on C3 equatorial	0.002
3	C1-C2-C3-C4 -157°; C1-C2-C9-C10 -56°; C2 on C3 equatorial	0.117
4	C1-C2-C3-C4 176°; C1-C2-C9-C10 88°	0.188
5	C1-C2-C3-C4 -176°; C1-C2-C9-C10 88°	0.192

**C[C@@H](C1CCNCC1)[C@@H]1COCN[C@@H]2CCCCC[C@H]12**

conformer	shape	energy above the lowest (eV)
1	C1-C2-C3-C4 -68°; C1-C2-C9-C10 178°; C2 on C3 equatorial	0.000
2	C1-C2-C3-C4 48°; C1-C2-C9-C10 170°; C2 on C3 equatorial	0.057
3	C1-C2-C3-C4 60°; C1-C2-C9-C10 -165°; C2 on C3 equatorial	0.092
4	C1-C2-C3-C4 -51°; C1-C2-C9-C10 55°; C2 on C3 equatorial	0.117
5	C1-C2-C3-C4 -84°; C1-C2-C9-C10 72°	0.159

**CP(C)/C=C/C=C/C=C/S**

conformer	shape	energy above the lowest (eV)
1	C1-P2-C4-C5 129°; C4-C5-C6-C7 180°; C6-C7-C8-C9 180°; C8-C9-S10-H23 1°	0.000
2	C1-P2-C4-C5 129°; C4-C5-C6-C7 180°; C6-C7-C8-C9 180°; C8-C9-S10-H23 160°	0.012
3	C1-P2-C4-C5 -49°; C4-C5-C6-C7 180°; C6-C7-C8-C9 180°; C8-C9-S10-H23 0°	0.123
4	C1-P2-C4-C5 130°; C4-C5-C6-C7 -180°; C6-C7-C8-C9 29°; C8-C9-S10-H23 -152°	0.137
5	C1-P2-C4-C5 127°; C4-C5-C6-C7 4°; C6-C7-C8-C9 180°; C8-C9-S10-H23 0°	0.140

**CP(C)/C=C/C=C/C=C\S**

conformer	shape	energy above the lowest (eV)
1	C1-P2-C4-C5 131°; C4-C5-C6-C7 -180°; C6-C7-C8-C9 -178°; C8-C9-S10-H23 4°	0.000
2	C1-P2-C4-C5 -77°; C4-C5-C6-C7 -178°; C6-C7-C8-C9 -180°; C8-C9-S10-H23 -180°	0.040
3	C1-P2-C4-C5 50°; C4-C5-C6-C7 -180°; C6-C7-C8-C9 180°; C8-C9-S10-H23 179°	0.097
4	C1-P2-C4-C5 -135°; C4-C5-C6-C7 8°; C6-C7-C8-C9 180°; C8-C9-S10-H23 179°	0.112
5	C1-P2-C4-C5 58°; C4-C5-C6-C7 179°; C6-C7-C8-C9 178°; C8-C9-S10-H23 -2°	0.123

**CP(C)/C=C/C=C\C=C\S**

conformer	shape	energy above the lowest (eV)
1	C1-P2-C4-C5 -130°; C4-C5-C6-C7 180°; C6-C7-C8-C9 -179°; C8-C9-S10-H23 0°	0.000
2	C1-P2-C4-C5 -131°; C4-C5-C6-C7 179°; C6-C7-C8-C9 -180°; C8-C9-S10-H23 -178°	0.015
3	C1-P2-C4-C5 128°; C4-C5-C6-C7 40°; C6-C7-C8-C9 -175°; C8-C9-S10-H23 1°	0.130
4	C1-P2-C4-C5 -122°; C4-C5-C6-C7 174°; C6-C7-C8-C9 -40°; C8-C9-S10-H23 -4°	0.144